**Bond dissociation enthalpies of CCc1cccnc1O, computed (isolated molecules, 298.15 K, ±0.5 kcal/mol)**

bond,radicals formed,bond dissociation enthalpy (kcal/mol)
C-O,CCc1[c]nccc1 + [OH] (hydroxyl radical),115.0
C-H,CCc1c[c]cnc1O + [H] (hydrogen atom),114.4
C-H,CCc1[c]ccnc1O + [H] (hydrogen atom),112.4
C-H,CCc1cc[c]nc1O + [H] (hydrogen atom),108.8
C-C,[CH2]C (ethyl radical) + Oc1[c]cccn1,104.9
C-H,[CH2]Cc1cccnc1O + [H] (hydrogen atom),102.1
O-H,CCc1cccnc1[O] + [H] (hydrogen atom),95.0
C-H,C[CH]c1cccnc1O + [H] (hydrogen atom),87.2
C-C,[CH3] (methyl radical) + [CH2]c1cccnc1O,77.4